Reaction energies, computed (gas phase, 298.15 K, from a machine-learned potential, ±0.7 kcal/mol)

{"reaction": "COC(CC(=O)O)(OC)S(C)=O + ClCl = COC(OC)(C(Cl)C(=O)O)S(C)=O + Cl", "delta_h_kcal_per_mol": -20.3}
{"reaction": "COC(CC(=O)O)(OC)S(C)=O + C = CCC(OC)(OC)S(C)=O + O=CO", "delta_h_kcal_per_mol": 11.2}
{"reaction": "COC(CC(=O)O)(OC)S(C)=O = COC(C)(OC)S(C)=O + O=C=O", "delta_h_kcal_per_mol": -6.4}
{"reaction": "COC(CC(=O)O)(OC)S(C)=O + CO = COC(=O)CC(OC)(OC)S(C)=O + O", "delta_h_kcal_per_mol": -1.8}
{"reaction": "COC(CC(=O)O)(OC)S(C)=O + ClCl = COC(CC(=O)O)(OCCl)S(C)=O + Cl", "delta_h_kcal_per_mol": -26.7}
{"reaction": "COC(CC(=O)O)(OC)S(C)=O + CN = CNC(=O)CC(OC)(OC)S(C)=O + O", "delta_h_kcal_per_mol": -8.7}
{"reaction": "COC(CC(=O)O)(OC)S(C)=O + C = CCC(=O)O + COC(OC)S(C)=O", "delta_h_kcal_per_mol": 7.2}
{"reaction": "CSCOC(=O)OCP(C)C + O = CP(C)CO + CSCOC(=O)O", "delta_h_kcal_per_mol": 4.6}
{"reaction": "CSCOC(=O)OCP(C)C + ClCl = CP(C)COC(=O)OCSCCl + Cl", "delta_h_kcal_per_mol": -26.5}
{"reaction": "CSCOC(=O)OCP(C)C + ClCl = CSC(Cl)OC(=O)OCP(C)C + Cl", "delta_h_kcal_per_mol": -27.9}
{"reaction": "CSCOC(=O)OCP(C)C + OO = CP(C)COC(=O)OCS(C)=O + O", "delta_h_kcal_per_mol": -49.7}
{"reaction": "CSCOC(=O)OCP(C)C + O = CP(C)COC(=O)O + CSCO", "delta_h_kcal_per_mol": 1.2}
{"reaction": "COc1cscc1CO = COc1cscc1C=O + [H][H]", "delta_h_kcal_per_mol": 15.7}
{"reaction": "COc1cscc1CO + ClCl = COc1csc(Cl)c1CO + Cl", "delta_h_kcal_per_mol": -25.6}
{"reaction": "COc1cscc1CO + ClCl = OCc1cscc1OCCl + Cl", "delta_h_kcal_per_mol": -28.8}
{"reaction": "COc1cscc1CO + C = CO + COc1cscc1C", "delta_h_kcal_per_mol": 5.0}
{"reaction": "COc1cscc1CO + ClCl = COc1c(CO)csc1Cl + Cl", "delta_h_kcal_per_mol": -22.0}
{"reaction": "COc1cscc1CO + O[N+](=O)[O-] = COc1c(CO)csc1[N+](=O)[O-] + O", "delta_h_kcal_per_mol": -21.7}
{"reaction": "COc1cscc1CO + ClCl = COc1cscc1C(O)Cl + Cl", "delta_h_kcal_per_mol": -33.1}
{"reaction": "COc1cscc1CO + O[N+](=O)[O-] = COc1csc([N+](=O)[O-])c1CO + O", "delta_h_kcal_per_mol": -26.4}
{"reaction": "COC1CCC(=O)C(OC)C1 + CN = CN=C1CCC(OC)CC1OC + O", "delta_h_kcal_per_mol": -1.6}
{"reaction": "COC1CCC(=O)C(OC)C1 + [H][H] = COC1CCC(O)C(OC)C1", "delta_h_kcal_per_mol": -17.3}
{"reaction": "COC1CCC(=O)C(OC)C1 + C#N = COC1CCC(O)(C#N)C(OC)C1", "delta_h_kcal_per_mol": -15.4}
{"reaction": "COC1CCC(=O)C(OC)C1 + NO = COC1CCC(=NO)C(OC)C1 + O", "delta_h_kcal_per_mol": -12.3}
{"reaction": "COC1CCC(=O)C(OC)C1 + CO = COC1CCC(O)(OC)C(OC)C1", "delta_h_kcal_per_mol": -12.9}
{"reaction": "COC1CCC(=O)C(OC)C1 + O = COC1CCC(O)(O)C(OC)C1", "delta_h_kcal_per_mol": -9.9}
{"reaction": "COC1CCC(=O)C(OC)C1 + ClCl = COC1CCC(=O)C(OC)C1Cl + Cl", "delta_h_kcal_per_mol": -28.1}
{"reaction": "COC1CCC(=O)C(OC)C1 + ClCl = COC1CCC(=O)C(Cl)(OC)C1 + Cl", "delta_h_kcal_per_mol": -31.7}